**Geometry (computed, gas phase, Å, at the energy minimum)**

31
C10H13Cl2N3O2S
N -2.1573 0.4551 1.4421
O -2.8300 -0.3288 -0.4856
N -3.5171 0.6353 1.3113
H 1.2322 0.8710 3.8162
H 1.6285 2.5648 -2.2371
H 2.5560 0.6668 -3.3388
H -2.2799 -2.4851 0.8906
C -0.3185 -2.0659 0.1876
Cl -1.1601 2.3291 -1.2457
C 2.3094 0.5031 -2.2927
S 1.3485 -1.0494 -2.1851
H 1.5818 1.7380 -0.6735
H -0.2215 1.2221 -3.0580
C -0.0068 1.1852 -1.9918
C 1.0055 1.1023 2.7789
H 0.1188 1.7310 2.7264
C 0.7353 -0.1629 2.0134
H 1.8512 1.6257 2.3379
C -0.4293 -0.5779 -0.0617
O 0.5274 0.1670 0.6720
C 1.4277 1.6171 -1.7407
Cl 2.1651 -1.2680 2.1538
N -3.9517 0.2065 0.2260
H -1.1129 -3.9056 0.7874
H -0.0970 -0.7279 2.4205
H -1.0096 -0.7252 -2.1071
H 0.6585 -2.4714 -0.0348
C -0.1781 -0.2802 -1.5625
H 3.2272 0.3891 -1.7228
C -1.2915 -2.8499 0.6463
C -1.8119 -0.1109 0.3276
SMILES: C=C[C@](O[C@H](C)Cl)(c1nnno1)[C@@H]1SCC[C@@H]1Cl

28
C8H16N2O2
C -0.4470 -0.0435 -0.0607
C 0.5268 1.0046 0.4509
H 0.1156 -1.5242 1.3836
H 0.8102 -2.7250 -2.5843
H -2.6096 -1.7502 0.0260
C -0.8019 -1.0845 0.9884
H -1.6741 -1.3131 -2.0787
H 1.5193 1.2823 2.9916
H -1.3508 -0.6275 1.8124
O 0.7637 1.8824 -0.6429
H 0.4115 -0.0611 -1.9059
C 1.9070 2.6907 -0.4574
N -0.0533 -2.2952 -2.8913
H 1.8117 3.3252 0.4264
H 1.4631 0.5014 0.7247
O -0.9807 -2.7240 -0.7831
C 0.5890 1.8072 2.8158
C -0.0108 1.7593 1.6280
C -0.7049 -1.7327 -1.7591
N 0.1639 -0.7320 -1.1896
H 2.0001 3.3154 -1.3406
C -1.6439 -2.1685 0.3405
H 2.8043 2.0739 -0.3541
H 0.1679 2.3623 3.6415
H -0.6348 -3.0113 -3.3033
H -0.9375 2.2982 1.4593
H -1.3689 0.4833 -0.3612
H -1.8358 -2.9931 1.0227
SMILES: C=C[C@H](OC)[C@@H]1CCO[C@H](N)N1

28
C8H16N2O2
H -0.0943 2.2852 -1.0772
C 1.2964 2.6978 1.8473
H -2.5053 2.0449 0.8035
H 0.7386 -0.9425 0.9661
N -0.4760 -3.1955 0.3642
C 1.1612 -1.8574 -1.5590
H 1.6713 -1.9379 -2.5159
C 0.0449 1.0421 0.7392
H -0.5547 0.9531 1.6542
C -0.6659 1.9577 -0.2157
H -1.0574 -3.1418 1.1889
H 1.6782 -2.4840 -0.8291
C -1.9274 2.3560 -0.0574
H 0.6746 0.2051 -1.8553
H 0.7689 3.5118 1.3450
H 0.8035 2.4997 2.8040
H -1.9709 -2.5405 -1.0186
H 2.1141 -0.0554 -0.8578
H -1.6011 -0.3773 -0.6726
N -1.0685 -0.9716 -0.0476
H -0.4999 -4.1412 0.0093
C -0.9797 -2.2830 -0.6398
C 0.2453 -0.3652 0.1829
C 1.1094 -0.4203 -1.0718
O -0.1538 -2.3610 -1.7862
O 1.3372 1.5325 1.0517
H 2.3254 2.9941 2.0283
H -2.4143 2.9944 -0.7806
SMILES: C=C[C@H](OC)[C@@H]1CCO[C@@H](N)N1

34
C12H18NO2P
H -0.9182 2.6152 -1.0208
N 1.2528 0.6867 -0.5226
H 2.4362 -0.7166 -1.5014
C -0.5798 2.1593 -1.9487
H 0.2048 2.0107 0.7017
O 2.1087 -1.6525 2.7027
C 1.0539 1.3366 0.7662
C -1.4081 -0.2755 -0.8648
H -3.8065 0.8805 -1.5713
H 4.1580 -2.5816 0.3210
C 0.8362 0.3314 1.9076
C -3.5283 0.0244 -2.1708
C 2.4711 -0.1153 -0.5932
C 3.4205 -2.1044 0.9423
C 1.8328 -0.7484 1.7225
H -2.2823 -0.8853 1.5296
H 1.9467 1.9301 0.9896
H -3.1047 0.6738 1.7642
H -1.4255 2.1028 -2.6332
H -4.1907 -0.2730 -2.9703
H 0.1958 2.7731 -2.4027
H -3.6801 -0.4608 0.5206
H -1.0351 -1.1923 -0.3852
H 3.4160 -3.2518 2.8570
C -2.4022 -0.6445 -1.9266
C 2.5913 -0.9764 0.6256
C -2.7991 -0.0625 1.0256
H 0.9714 0.8261 2.8715
H -2.1313 -1.4939 -2.5430
H 3.3440 0.5442 -0.6720
H -0.1822 -0.0582 1.8755
O -1.9322 0.5963 0.1199
P 0.0856 0.4711 -1.7196
C 3.0806 -2.4691 2.2028
SMILES: C=C[C@H](OC)[P@@](C)N1CCc2occc2C1